**Calculated reaction thermochemistry (isolated molecules, 298.15 K, from a machine-learned potential, ±0.5 kcal/mol)**

reaction	type	ΔH (kcal/mol)
OC(CCl)CCl + chlorine, ClCl = OC(Cl)(CCl)CCl + hydrogen chloride, Cl	chlorination of a saturated carbon	-31.3
OC(CCl)CCl = ClC=CCCl + water, O	loss of water	13.3
OC(CS)CCl = SCC=CCl + water, O	loss of water	12.8
OC(CS)CCl + methane, C = CCS + OCCCl	exchange of groups with methane	7.0
OC(Cl)CS = O=C(Cl)CS + hydrogen, [H][H]	loss of hydrogen from the alcohol	15.3
OC(Cl)CS + water, O = OC(O)CS + hydrogen chloride, Cl	exchange of chlorine for hydroxyl	-0.5
OC(F)CCF + methane, C = CCC(O)F + fluoromethane, CF	exchange of groups with methane	6.1
OC(F)CCF + chlorine, ClCl = OC(F)CC(F)Cl + hydrogen chloride, Cl	chlorination of a saturated carbon	-30.2